## Bonds broken and formed, calculated (gas phase, 298.15 K, bond dissociation enthalpies in kJ/mol, from a machine-learned potential, ±2 kJ/mol)

COC(=O)c1ccc(CO)[nH]1 + ammonia, N → NCO + COC(=O)c1ccc[nH]1: ΔH 28.7 kJ/mol
  broken: C-C in COC(=O)c1ccc(CO)[nH]1 450.3, N-H in ammonia, N 448.6
  formed: C-N in NCO 368.7, C-H in COC(=O)c1ccc[nH]1 501.5

COC(=O)c1ccc(Cl)[nH]1 + chloromethane, CCl → Cc1ccc(Cl)[nH]1 + COC(=O)Cl: ΔH 19.0 kJ/mol
  broken: C-C in COC(=O)c1ccc(Cl)[nH]1 495.6, C-Cl in chloromethane, CCl 349.7
  formed: C-C in Cc1ccc(Cl)[nH]1 466.6, C-Cl in COC(=O)Cl 359.7